# Computed bonds broken and formed (gas phase, 298.15 K, bond dissociation enthalpies in kJ/mol, machine-learned potential, ±2 kJ/mol)

CCNC1CC(Cl)C(C(N)=O)C1 + water, O → methanol, CO + CNC1CC(Cl)C(C(N)=O)C1; broken C-C in CCNC1CC(Cl)C(C(N)=O)C1 351.2, O-H in water, O 496.4; formed C-O in methanol, CO 384.1, C-H in CNC1CC(Cl)C(C(N)=O)C1 395.5; ΔH 847.6 - 779.6 = 68.0 kJ/mol